Computed geometry and vibrations (isolated molecules, Å, at the energy minimum)

**O=[N+]([O-])c1ccc([C@H]2CCC=C[C@H]2CCl)cc1, C13H14ClNO2**

31
C13H14ClNO2
C 1.860 0.077 -1.942
N 0.557 0.094 4.522
H -0.581 2.182 3.339
C 1.221 -1.210 -2.368
C -0.542 1.545 1.275
C 0.667 -0.769 2.224
H -1.137 1.621 -1.154
C -0.440 0.784 -1.104
O 0.238 1.015 5.259
C 0.424 -0.614 0.865
C -1.094 -0.384 -1.864
Cl -3.513 0.093 -0.677
H -2.676 -1.844 -1.693
H 0.556 1.515 -2.851
H 2.366 -0.068 -0.982
H -1.557 0.050 -2.758
H 1.869 -2.006 -2.714
C 0.302 0.252 3.086
H 2.643 0.349 -2.652
H 1.280 2.072 -1.348
H 1.130 -1.660 2.617
C -2.214 -1.064 -1.093
H -1.030 2.438 0.908
H -1.865 -1.490 -0.156
H 0.700 -1.411 0.191
C -0.097 -1.417 -2.325
H -0.497 -2.367 -2.661
C -0.182 0.545 0.367
C -0.302 1.414 2.635
C 0.840 1.205 -1.843
O 1.074 -0.949 4.895

Frequencies (harmonic, cm-1): 30, 39, 61, 76, 108, 126, 163, 190, 199, 249, 290, 313, 331, 376, 415, 422, 459, 498, 527, 557, 589, 633, 664, 677, 714, 752, 770, 777, 798, 844, 854, 870, 874, 889, 944, 968, 985, 990, 992, 1006, 1036, 1036, 1087, 1102, 1124, 1127, 1136, 1183, 1189, 1195, 1206, 1239, 1261, 1273, 1304, 1332, 1342, 1345, 1365, 1370, 1383, 1386, 1407, 1432, 1458, 1483, 1490, 1494, 1535, 1582, 1647, 1653, 1699, 3004, 3020, 3034, 3064, 3071, 3088, 3088, 3143, 3150, 3170, 3186, 3204, 3232, 3234
Zero-point energy: 6.795 eV
Entropy at 298.15 K (vibrations below 60 cm^-1 counted as 60): 513.9 J/(mol K)
Rotational constants (GHz): 0.656, 0.261, 0.220

**O=[N+]([O-])c1ccc([C@H]2CCC=C[C@@H]2CCl)cc1, C13H14ClNO2**

31
C13H14ClNO2
N -3.988 1.830 2.173
H 3.955 -2.036 -1.589
C 3.232 -0.847 0.141
C 1.907 -1.693 -1.794
H 3.868 -1.424 0.814
Cl 0.622 0.780 -3.342
C 1.885 -0.574 0.798
O -4.638 1.028 2.828
O -4.302 2.997 1.990
H 3.757 0.096 -0.038
H -2.959 -0.607 2.377
C -1.167 -0.394 1.190
H 1.857 -2.247 -2.725
H -1.151 -0.126 -2.107
C -0.386 0.463 0.409
C -0.819 1.775 0.217
C 3.072 -1.581 -1.157
H -0.405 -1.316 -3.190
C 0.893 -0.018 -0.226
H 1.366 0.835 -0.719
H 1.490 -1.504 1.216
H -2.340 3.248 0.653
H -0.852 -1.416 1.351
H 1.996 0.129 1.625
C -0.208 -0.537 -2.459
C 0.625 -1.075 -1.306
C -2.741 1.357 1.562
H 0.003 -1.865 -0.862
H -0.228 2.444 -0.394
C -2.348 0.043 1.772
C -1.997 2.235 0.792

Frequencies (harmonic, cm-1): 28, 35, 54, 61, 98, 102, 155, 176, 214, 226, 287, 308, 357, 380, 418, 442, 449, 486, 529, 534, 591, 638, 671, 697, 706, 713, 740, 771, 827, 852, 866, 870, 881, 894, 916, 957, 985, 987, 997, 1014, 1034, 1059, 1076, 1095, 1115, 1123, 1134, 1174, 1199, 1202, 1218, 1242, 1257, 1291, 1298, 1315, 1336, 1338, 1356, 1378, 1382, 1386, 1399, 1428, 1454, 1484, 1488, 1498, 1534, 1584, 1648, 1654, 1706, 2980, 3021, 3028, 3046, 3070, 3087, 3087, 3147, 3149, 3175, 3184, 3186, 3232, 3233
Zero-point energy: 6.784 eV
Entropy at 298.15 K (vibrations below 60 cm^-1 counted as 60): 519.7 J/(mol K)
Rotational constants (GHz): 0.843, 0.214, 0.189